Computed proton affinities (isolated molecules, 298.15 K, ±2 kJ/mol)

**CC(C)CC(=S)Cc1ccccc1**

ion formed: atom | proton affinity (kJ/mol)
CC(C)CC(=[SH+])Cc1ccccc1: S | 884

**CC(F)N(C)C**

CC(F)[NH+](C)C: N | 915

**CCC1COC(CO)C1**

CCC1C[OH+]C(CO)C1: O | 861

**CC(=O)NC(=O)NCC#N**

CC(=[OH+])NC(=O)NCC#N: O | 846

**COC(=O)CC(C)CS**

COC(=[OH+])CC(C)CS: O | 873
C[OH+]C(=O)CC(C)CS: O | 805

**CC(C)(C)c1nc(Br)c[nH]1**

CC(C)(C)c1[nH]cc(Br)[nH+]1: N | 957

**acetaldehyde, CC=O**

CC=[OH+]: O | 770